Isomers of C10H11NO2, calculated (isolated molecules, 298.15 K, from a machine-learned potential, ±0.6 kcal/mol)

isomer: ΔH relative to the lowest isomer listed (kcal/mol)
- CC(=O)OC(=N)Cc1ccccc1: 5.6
- Cc1ccc(CC(=N)C(=O)O)cc1: 0.0
- N=C(CC(=O)O)Cc1ccccc1: 0.1
- CC(=O)CC(=N)Oc1ccccc1: 20.0
- CC(=O)/C(Cc1ccccc1)=N/O: 43.5
- N=C(CCC(=O)O)c1ccccc1: 0.4